Tautomeric equilibria (computed, gas phase, 298.15 K, from a machine-learned potential, ±0.6 kcal/mol)

tautomer A: tautomer B, ΔH (A to B) (kcal/mol), ΔG (A to B) (kcal/mol)
- CCc1cc(-c2ccccc2)cc(C)n1: C=C1C=C(c2ccccc2)C=C(CC)N1, 22.4, 22.8
- CCc1cc(-c2ccccc2)cc(C)n1: CC=C1C=C(c2ccccc2)C=C(C)N1, 20.7, 20.7
- CCc1cc(C#N)nc(NC(C)=O)c1: CC=C1C=C(C#N)NC(NC(C)=O)=C1, 22.9, 22.0
- CCc1cc(C#N)nc(NC(C)=O)c1: C=C(O)NC1=CC(=CC)C=C(C#N)N1, 48.8, 48.4
- CCc1cc(C#N)nc(NC(C)=O)c1: C=C(O)Nc1cc(CC)cc(C#N)n1, 22.5, 23.3
- CCc1cc(C#N)nc(NC(C)=O)c1: CCc1cc(C#N)[nH]c(=NC(C)=O)c1, 11.1, 11.6
- CCc1cc(C(C)(C)C)cc(C(F)(F)F)n1: CC=C1C=C(C(C)(C)C)C=C(C(F)(F)F)N1, 21.6, 20.9
- CCc1cc(C(C)C)cc(C(N)=O)n1: CC=C1C=C(C(C)C)C=C(C(N)=O)N1, 23.1, 22.6
- CCc1cc(C(C)C)cc(C(N)=O)n1: CCc1cc(C(C)C)cc(C(=N)O)n1, 11.5, 12.1
- CCc1cc(C(C)C)cc(Cc2ccccc2)n1: CC=C1C=C(C(C)C)C=C(Cc2ccccc2)N1, 20.2, 19.9
- CCc1cc(C(C)C)cc(Cc2ccccc2)n1: CCC1=CC(C(C)C)=CC(=Cc2ccccc2)N1, 16.9, 16.6
- CCc1cc(C(F)(F)F)cc(C=O)n1: CC=C1C=C(C(F)(F)F)C=C(C=O)N1, 15.4, 15.1
- CCc1cc(C)cc(C(C)=O)n1: C=C(O)C1=CC(C)=CC(=CC)N1, 33.8, 34.4
- CCc1cc(C)cc(C(C)=O)n1: C=C(O)c1cc(C)cc(CC)n1, 8.2, 8.9
- CCc1cc(C)cc(C(C)=O)n1: CC=C1C=C(C)C=C(C(C)=O)N1, 18.6, 18.7
- CCc1cc(C)cc([N+](=O)[O-])n1: CC=C1C=C(C)C=C([N+](=O)[O-])N1, 19.7, 19.7
- CCc1cc(C=O)cc(C(C)C)n1: C=CC1=CC(=CO)C=C(C(C)C)N1, 30.0, 29.7
- CCc1cc(C=O)cc(C(C)C)n1: C=C(C)C1=CC(=CO)C=C(CC)N1, 29.1, 28.7
- CCc1cc(C=O)cc(C(C)C)n1: CCC1=CC(C=O)=CC(=C(C)C)N1, 18.9, 18.1
- CCc1cc(C=O)cc(C(C)C)n1: C=CC1=CC(C=O)C=C(C(C)C)N1, 31.7, 31.4
- CCc1cc(CN)cc(OC)n1: CC=C1C=C(CN)C=C(OC)N1, 24.8, 24.4
- CCc1cc(CN)cc(S(C)(=O)=O)n1: CC=C1C=C(CN)C=C(S(C)(=O)=O)N1, 20.8, 20.4
- CCc1cc(Cl)cc(NC(C)=O)n1: CCc1cc(Cl)cc(=NC(C)=O)[nH]1, 15.1, 15.3
- CCc1cc(Cl)cc(NC(C)=O)n1: C=C(O)N=c1cc(Cl)cc(CC)[nH]1, 34.2, 35.0
- CCc1cc(Cl)cc(NC(C)=O)n1: CCc1cc(Cl)cc(N=C(C)O)n1, 5.9, 6.7
- CCc1cc(Cl)cc(NC(C)=O)n1: C=C(O)N=C1C=C(Cl)CC(CC)=N1, 48.2, 48.4